Electron affinities of radicals, calculated (isolated molecules, 298.15 K, ±0.5 kcal/mol)

radical	anion	electron affinity (kcal/mol)
CP(C)C1C[N]COC1NN	CP(C)C1C[N-]COC1NN	37.5
CP(C)C1CNCOC1[N]N	CP(C)C1CNCOC1[N-]N	22.0
CP(C)C1CNCOC1N[NH]	CP(C)C1CNCOC1N[NH-]	9.1
CP(C)C1CSCCC2[N]CCCC21	CP(C)C1CSCCC2[N-]CCCC21	26.5